**Bond lengths and angles (computed, isolated molecules, atoms numbered as in the SMILES, hydrogens last)**

**Oc1ccc2cc(-c3ccccc3)oc2c1**

| bond | length (Å) |
| --- | --- |
| O1-C2 | 1.366 |
| C2:C3 | 1.403 |
| C3:C4 | 1.386 |
| C4:C5 | 1.396 |
| C5:C6 | 1.437 |
| C6:C7 | 1.359 |
| C7-C8 | 1.456 |
| C8:C9 | 1.399 |
| C9:C10 | 1.387 |
| C10:C11 | 1.393 |
| C11:C12 | 1.390 |
| C12:C13 | 1.390 |
| C7:O14 | 1.378 |
| O14:C15 | 1.359 |
| C15:C16 | 1.383 |
| C16:C2 | 1.388 |
| C15:C5 | 1.398 |
| C13:C8 | 1.397 |

| angle | value (degrees) |
| --- | --- |
| O1-C2-C3 | 121.5 |
| O1-C2-C16 | 116.9 |
| C3-C2-C16 | 121.6 |
| C2-C3-C4 | 121.1 |
| C3-C4-C5 | 118.6 |
| C4-C5-C6 | 136.2 |
| C4-C5-C15 | 118.5 |
| C6-C5-C15 | 105.4 |
| C5-C6-C7 | 106.5 |
| C6-C7-C8 | 132.8 |
| C6-C7-O14 | 111.1 |
| C8-C7-O14 | 116.1 |
| C7-C8-C9 | 120.3 |
| C7-C8-C13 | 120.6 |

**Oc1ccc2cc(C3CC3)oc2c1**

| bond | length (Å) |
| --- | --- |
| O1-C2 | 1.367 |
| C2:C3 | 1.402 |
| C3:C4 | 1.384 |
| C4:C5 | 1.398 |
| C5:C6 | 1.441 |
| C6:C7 | 1.354 |
| C7-C8 | 1.464 |
| C8-C9 | 1.500 |
| C9-C10 | 1.500 |
| C7:O11 | 1.381 |
| O11:C12 | 1.360 |
| C12:C13 | 1.387 |
| C13:C2 | 1.388 |
| C12:C5 | 1.395 |
| C10-C8 | 1.511 |

| angle | value (degrees) |
| --- | --- |
| O1-C2-C3 | 116.4 |
| O1-C2-C13 | 122.0 |
| C3-C2-C13 | 121.6 |
| C2-C3-C4 | 120.8 |
| C3-C4-C5 | 118.9 |
| C4-C5-C6 | 136.2 |
| C4-C5-C12 | 118.5 |
| C6-C5-C12 | 105.3 |
| C5-C6-C7 | 106.5 |
| C6-C7-C8 | 133.4 |
| C6-C7-O11 | 111.3 |
| C8-C7-O11 | 115.3 |
| C7-C8-C9 | 119.2 |
| C7-C8-C10 | 119.0 |

**Oc1ccc2ccoc2c1**

| bond | length (Å) |
| --- | --- |
| O1-C2 | 1.366 |
| C2:C3 | 1.403 |
| C3:C4 | 1.383 |
| C4:C5 | 1.399 |
| C5:C6 | 1.442 |
| C6:C7 | 1.350 |
| C7:O8 | 1.373 |
| O8:C9 | 1.360 |
| C9:C10 | 1.387 |
| C10:C2 | 1.387 |
| C9:C5 | 1.394 |

| angle | value (degrees) |
| --- | --- |
| O1-C2-C3 | 116.2 |
| O1-C2-C10 | 122.1 |
| C3-C2-C10 | 121.7 |
| C2-C3-C4 | 120.9 |
| C3-C4-C5 | 118.9 |
| C4-C5-C6 | 136.2 |
| C4-C5-C9 | 118.5 |
| C6-C5-C9 | 105.3 |
| C5-C6-C7 | 105.9 |
| C6-C7-O8 | 112.2 |
| C7-O8-C9 | 105.8 |
| O8-C9-C10 | 125.2 |
| O8-C9-C5 | 110.8 |
| C10-C9-C5 | 124.1 |

**Sc1cc2ccc(Br)cc2o1**

| bond | length (Å) |
| --- | --- |
| S1-C2 | 1.738 |
| C2:C3 | 1.355 |
| C3:C4 | 1.438 |
| C4:C5 | 1.397 |
| C5:C6 | 1.386 |
| C6:C7 | 1.401 |
| C7-Br8 | 1.889 |
| C7:C9 | 1.386 |
| C9:C10 | 1.385 |
| C10:O11 | 1.362 |
| O11:C2 | 1.376 |
| C10:C4 | 1.397 |

| angle | value (degrees) |
| --- | --- |
| S1-C2-C3 | 130.0 |
| S1-C2-O11 | 117.7 |
| C3-C2-O11 | 112.0 |
| C2-C3-C4 | 106.0 |
| C3-C4-C5 | 135.7 |
| C3-C4-C10 | 105.4 |
| C5-C4-C10 | 118.9 |
| C4-C5-C6 | 118.6 |
| C5-C6-C7 | 120.3 |
| C6-C7-Br8 | 118.6 |
| C6-C7-C9 | 122.8 |
| Br8-C7-C9 | 118.6 |
| C7-C9-C10 | 115.3 |
| C9-C10-O11 | 125.2 |

**Sc1cc2ccc(C3CC3)cc2o1**

| bond | length (Å) |
| --- | --- |
| S1-C2 | 1.739 |
| C2:C3 | 1.355 |
| C3:C4 | 1.438 |
| C4:C5 | 1.399 |
| C5:C6 | 1.384 |
| C6:C7 | 1.409 |
| C7-C8 | 1.491 |
| C8-C9 | 1.501 |
| C9-C10 | 1.505 |
| C7:C11 | 1.390 |
| C11:C12 | 1.386 |
| C12:O13 | 1.365 |
| O13:C2 | 1.375 |
| C12:C4 | 1.396 |
| C10-C8 | 1.504 |

| angle | value (degrees) |
| --- | --- |
| S1-C2-C3 | 130.0 |
| S1-C2-O13 | 117.7 |
| C3-C2-O13 | 112.0 |
| C2-C3-C4 | 106.0 |
| C3-C4-C5 | 135.8 |
| C3-C4-C12 | 105.5 |
| C5-C4-C12 | 118.7 |
| C4-C5-C6 | 118.3 |
| C5-C6-C7 | 122.2 |
| C6-C7-C8 | 119.4 |
| C6-C7-C11 | 120.0 |
| C8-C7-C11 | 120.6 |
| C7-C8-C9 | 120.4 |
| C7-C8-C10 | 119.7 |

**Sc1ccc2cc(-c3ccccc3)oc2c1**

| bond | length (Å) |
| --- | --- |
| S1-C2 | 1.764 |
| C2:C3 | 1.407 |
| C3:C4 | 1.384 |
| C4:C5 | 1.398 |
| C5:C6 | 1.436 |
| C6:C7 | 1.360 |
| C7-C8 | 1.456 |
| C8:C9 | 1.397 |
| C9:C10 | 1.390 |
| C10:C11 | 1.390 |
| C11:C12 | 1.393 |
| C12:C13 | 1.386 |
| C7:O14 | 1.377 |
| O14:C15 | 1.360 |
| C15:C16 | 1.384 |
| C16:C2 | 1.391 |
| C15:C5 | 1.396 |
| C13:C8 | 1.399 |

| angle | value (degrees) |
| --- | --- |
| S1-C2-C3 | 116.7 |
| S1-C2-C16 | 122.4 |
| C3-C2-C16 | 120.9 |
| C2-C3-C4 | 121.4 |
| C3-C4-C5 | 118.6 |
| C4-C5-C6 | 136.1 |
| C4-C5-C15 | 118.5 |
| C6-C5-C15 | 105.4 |
| C5-C6-C7 | 106.5 |
| C6-C7-C8 | 132.6 |
| C6-C7-O14 | 111.1 |
| C8-C7-O14 | 116.2 |
| C7-C8-C9 | 120.7 |
| C7-C8-C13 | 120.2 |